Distorted molecules: calculated positions (Å) and forces (meV/Å, ±9); atoms in the order of the SMILES, hydrogens last

# C=C[C@@H](S/C=C/C1CC1)[C@@H]1CO1

Energy above the relaxed shape: 4768 meV

Positions:
C1 -2.612 1.890 1.447
C2 -1.418 1.239 1.129
C3 -1.294 -0.134 1.865
S4 -1.218 -1.463 0.805
C5 0.185 -1.007 -0.170
C6 0.280 -1.175 -1.555
C7 1.598 -0.970 -2.457
C8 1.789 -1.717 -3.642
C9 1.220 -0.124 -3.635
C10 -0.024 0.021 2.741
C11 0.364 1.191 3.492
O12 1.081 0.730 2.470
H13 -2.840 2.771 0.685
H14 -3.518 1.516 1.857
H15 -0.753 1.545 0.407
H16 -2.248 -0.320 2.571
H17 1.385 -0.778 0.339
H18 -0.579 -1.275 -2.068
H19 2.452 -0.584 -1.781
H20 2.702 -1.910 -3.917
H21 0.934 -2.440 -3.869
H22 0.418 0.132 -4.082
H23 2.051 0.476 -3.859
H24 -0.049 -0.942 3.302
H25 0.788 1.167 4.444
H26 -0.304 2.101 3.314

Forces:
C1 2279 1987 -5035
C2 -5939 -1557 3620
C3 151 4165 1565
S4 723 -1643 -2011
C5 4542 -240 -1534
C6 3970 791 3277
C7 -3006 2308 5767
C8 -6970 782 -389
C9 7985 -3924 2137
C10 -3849 -3852 2466
C11 -4048 3331 1139
O12 3644 -268 -3763
H13 465 -1363 2037
H14 -16 -610 1023
H15 1492 720 -1173
H16 2261 552 -1459
H17 -3933 -705 -968
H18 -2889 -714 -1917
H19 -1263 -784 -1421
H20 4543 -1009 -1866
H21 1648 932 149
H22 -5976 1055 -2232
H23 758 985 -619
H24 1519 420 -311
H25 652 -378 1421
H26 1259 -977 95

# COC[C@@](N)(C#N)COc1ccccc1

Energy above the relaxed shape: 9264 meV

Positions:
C1 -1.854 3.249 -2.587
O2 -2.096 2.191 -1.808
C3 -1.266 1.650 -0.937
C4 -1.709 0.306 -0.567
N5 -3.078 0.536 0.239
C6 -1.950 -0.607 -1.461
N7 -2.148 -1.538 -2.259
C8 -0.807 -0.252 0.538
O9 0.503 -0.426 -0.096
C10 1.511 -1.081 0.701
C11 1.127 -1.362 2.096
C12 2.417 -1.995 2.569
C13 3.658 -2.275 1.969
C14 3.710 -2.009 0.632
C15 2.811 -1.455 -0.107
H16 -0.802 3.058 -3.122
H17 -1.622 4.159 -1.768
H18 -2.654 3.630 -3.160
H19 -0.346 1.563 -1.638
H20 -1.077 2.178 -0.170
H21 -3.642 1.221 -0.308
H22 -3.446 -0.206 0.366
H23 -1.036 -1.123 1.067
H24 -0.644 0.542 1.475
H25 0.453 -1.171 2.531
H26 2.335 -1.976 3.801
H27 4.497 -2.775 2.574
H28 4.603 -2.300 0.171
H29 2.637 -1.218 -1.126

Forces:
C1 5600 3324 2710
O2 -6361 -1145 -1165
C3 3590 -3264 -7505
C4 -1775 3652 8493
N5 7334 12944 -3304
C6 -2152 -10595 -10562
N7 1070 5458 4646
C8 3708 3467 1450
O9 789 -875 788
C10 -2663 459 -336
C11 23264 -5959 -15096
C12 -2013 1329 5539
C13 -1982 -448 3022
C14 4116 -1788 -162
C15 -8005 2962 1961
H16 -2257 712 398
H17 -264 -1485 -2282
H18 -851 -489 -834
H19 -58 -344 1919
H20 1353 3937 5786
H21 534 -1181 546
H22 -6275 -11919 1765
H23 -1184 -1683 32
H24 -696 -1450 -2555
H25 -16145 4568 10597
H26 681 -811 -3036
H27 -1487 1067 -1167
H28 1357 -387 -882
H29 771 -58 -766

# CC(=O)O[C@@H]1C=C(C(=O)O)C1

Energy above the relaxed shape: 1418 meV

Positions:
C1 -1.767 1.932 2.325
C2 -0.548 1.437 1.821
O3 0.562 1.968 1.823
O4 -0.750 0.210 1.251
C5 0.437 -0.351 0.548
C6 0.880 0.246 -0.762
C7 0.729 -0.910 -1.327
C8 0.915 -1.412 -2.754
O9 0.670 -2.554 -3.069
O10 1.241 -0.458 -3.499
C11 0.077 -1.671 -0.053
H12 -2.214 1.234 3.024
H13 -1.603 2.849 2.924
H14 -2.521 2.054 1.608
H15 1.295 -0.365 1.368
H16 1.164 1.197 -1.108
H17 1.431 -0.918 -4.434
H18 0.731 -2.587 0.235
H19 -0.943 -1.932 -0.110

Forces:
C1 -1561 1695 3324
C2 3977 -1292 -1870
O3 -1847 -568 162
O4 1048 277 -662
C5 920 1832 4468
C6 -723 626 1772
C7 -1559 -4177 -1765
C8 -1886 -2533 4581
O9 393 138 -358
O10 2153 1270 -6035
C11 3977 -1052 -2144
H12 138 -394 115
H13 -118 -340 -695
H14 -745 414 -1283
H15 -1654 -60 -1750
H16 480 930 -76
H17 -656 1626 2560
H18 -1282 1628 -156
H19 -1059 -20 -188